# Computed torsional profiles (gas phase, the rest relaxed at each angle, atoms numbered as in the SMILES, hydrogens last, from a machine-learned potential, ±0.4 kJ/mol)

## COC(=O)CCl

O2-C3-C5-Cl6 angle (degrees): relative energy (kJ/mol)
-165: 0.4
-150: 1.5
-135: 2.7
-120: 3.0
-105: 2.4
-90: 1.3
-75: 0.8
-60: 1.0
-45: 1.3
-30: 1.4
-15: 1.6
0: 1.6
15: 1.6
30: 1.4
45: 1.3
60: 1.0
75: 0.8
90: 1.3
105: 2.4
120: 3.0
135: 2.7
150: 1.5
165: 0.4
180: 0.0

## CO[C@H]1C=C[C@@H](CC#N)C=C1

C1-O2-C3-C4 angle (degrees): relative energy (kJ/mol)
-165: 10.5
-150: 16.0
-135: 19.9
-120: 20.1
-105: 15.0
-90: 7.3
-75: 1.5
-60: 0.0
-45: 3.1
-30: 9.8
-15: 16.6
0: 19.5
15: 18.0
30: 13.6
45: 8.4
60: 4.8
75: 3.5
90: 4.4
105: 6.8
120: 7.9
135: 6.5
150: 4.3
165: 4.0
180: 6.1

## C[SiH2]CC#N

C1-Si2-C3-C4 angle (degrees): relative energy (kJ/mol)
-165: 3.7
-150: 6.2
-135: 8.8
-120: 9.7
-105: 8.2
-90: 5.0
-75: 1.7
-60: 0.0
-45: 0.5
-30: 2.8
-15: 5.3
0: 6.5
15: 5.3
30: 2.8
45: 0.5
60: 0.0
75: 1.7
90: 5.0
105: 8.2
120: 9.7
135: 8.8
150: 6.2
165: 3.7
180: 2.8